Geometry and vibrations, computed (isolated molecules, Å, at the energy minimum)

CCCC(C)=C=O, C6H10O

Harmonic vibrations (cm^-1): 37, 92, 156, 174, 198, 259, 300, 352, 466, 522, 667, 718, 804, 870, 904, 1004, 1044, 1062, 1098, 1109, 1234, 1256, 1295, 1357, 1376, 1416, 1419, 1429, 1481, 1489, 1501, 1506, 1512, 1521, 2176, 3020, 3026, 3035, 3038, 3068, 3080, 3086, 3109, 3119, 3125
Zero-point energy: 386 kJ/mol
Entropy at 298.15 K (vibrations below 60 cm^-1 counted as 60): 377.6 J/(mol K)
Rotational constants (GHz): 3.557, 1.756, 1.429

17
CCCC(C)=C=O C6H10O
C -1.96 -0.13 0.40
C -0.70 -0.03 1.25
C 0.38 0.84 0.60
C 0.89 0.28 -0.70
C 1.63 -1.03 -0.72
C 0.67 0.94 -1.82
O 0.48 1.53 -2.81
H -2.39 0.85 0.23
H -2.71 -0.76 0.89
H -1.74 -0.57 -0.57
H -0.94 0.39 2.23
H -0.29 -1.02 1.44
H -0.02 1.85 0.44
H 1.22 0.95 1.29
H 1.99 -1.27 -1.72
H 1.00 -1.84 -0.39
H 2.50 -0.98 -0.05

C=CC/C=C(/C)C1CC1, C9H14

Harmonic vibrations (cm^-1): 53, 92, 114, 132, 190, 218, 244, 303, 327, 388, 515, 539, 572, 633, 713, 801, 828, 862, 903, 927, 932, 937, 969, 1021, 1031, 1052, 1057, 1065, 1091, 1117, 1131, 1133, 1184, 1208, 1228, 1261, 1325, 1337, 1369, 1415, 1434, 1448, 1473, 1481, 1486, 1499, 1517, 1689, 1722, 3022, 3025, 3077, 3085, 3121, 3130, 3135, 3141, 3142, 3146, 3152, 3228, 3238, 3241
Zero-point energy: 537 kJ/mol
Entropy at 298.15 K (vibrations below 60 cm^-1 counted as 60): 409.9 J/(mol K)
Rotational constants (GHz): 2.221, 1.158, 0.940

23
C=CC/C=C(/C)C1CC1 C9H14
C 0.59 2.51 1.20
C -0.71 2.34 0.96
C -1.29 1.40 -0.06
C -0.29 0.80 -1.00
C 0.10 -0.48 -1.05
C 1.04 -0.96 -2.12
C -0.36 -1.53 -0.10
C -0.42 -1.31 1.38
C 0.64 -2.20 0.80
H 1.34 1.97 0.64
H 0.93 3.20 1.96
H -1.43 2.90 1.55
H -1.85 0.61 0.45
H -2.03 1.96 -0.64
H 0.13 1.49 -1.73
H 1.95 -1.38 -1.68
H 1.32 -0.15 -2.79
H 0.58 -1.75 -2.70
H -1.11 -2.21 -0.51
H -1.23 -1.78 1.93
H -0.11 -0.35 1.75
H 1.65 -1.81 0.79
H 0.57 -3.26 0.95